Computed vibrations (gas phase, harmonic):

CO[C@@]1(P(C)C)C[C@@H]1Cl, C6H12ClOP:

Frequencies (harmonic, cm-1): 65, 101, 124, 153, 177, 179, 198, 226, 254, 292, 315, 327, 383, 403, 505, 587, 694, 710, 728, 831, 857, 884, 910, 944, 958, 972, 999, 1064, 1079, 1114, 1180, 1209, 1231, 1259, 1310, 1323, 1334, 1465, 1468, 1470, 1478, 1482, 1487, 1505, 1520, 3027, 3030, 3034, 3097, 3119, 3123, 3126, 3134, 3144, 3147, 3208, 3244
Zero-point energy: 4.661 eV
Entropy at 298.15 K (vibrations below 60 cm^-1 counted as 60): 438.8 J/(mol K)
Rotational constants (GHz): 1.500, 0.977, 0.720

CO[C@@]1(P(C)C)C[C@H]1Cl, C6H12ClOP:

Frequencies (harmonic, cm-1): 50, 110, 118, 160, 174, 191, 217, 224, 227, 248, 291, 312, 382, 416, 531, 661, 694, 699, 731, 822, 842, 863, 898, 921, 965, 980, 1009, 1064, 1101, 1115, 1168, 1185, 1238, 1268, 1316, 1328, 1336, 1462, 1468, 1469, 1477, 1479, 1486, 1498, 1518, 3028, 3031, 3034, 3107, 3115, 3117, 3129, 3132, 3139, 3151, 3201, 3237
Zero-point energy: 4.658 eV
Entropy at 298.15 K (vibrations below 60 cm^-1 counted as 60): 440.0 J/(mol K)
Rotational constants (GHz): 1.845, 0.809, 0.686

CO[C@@]1(S(=O)(=O)c2ccc(C(C)=O)o2)NCNC[C@@H]1F, C11H15FN2O5S:

Frequencies (harmonic, cm-1): 26, 38, 40, 77, 87, 97, 108, 127, 141, 163, 180, 195, 210, 231, 245, 263, 268, 294, 311, 337, 361, 387, 392, 410, 456, 529, 539, 554, 560, 600, 621, 637, 647, 673, 692, 767, 780, 836, 838, 896, 912, 927, 939, 955, 957, 990, 1000, 1032, 1039, 1046, 1070, 1080, 1120, 1151, 1152, 1167, 1183, 1192, 1202, 1216, 1245, 1255, 1285, 1301, 1337, 1347, 1366, 1385, 1387, 1391, 1403, 1407, 1470, 1477, 1479, 1482, 1493, 1495, 1501, 1511, 1519, 1521, 1609, 1754, 3051, 3065, 3066, 3069, 3087, 3120, 3121, 3136, 3150, 3173, 3183, 3271, 3282, 3522, 3523
Zero-point energy: 7.388 eV
Entropy at 298.15 K (vibrations below 60 cm^-1 counted as 60): 597.3 J/(mol K)
Rotational constants (GHz): 0.561, 0.233, 0.200

CO[C@@]1(S(=O)(=O)c2ccc(C(C)=O)o2)NCNC[C@H]1F, C11H15FN2O5S:

Frequencies (harmonic, cm-1): 16, 38, 42, 75, 100, 104, 112, 120, 147, 158, 168, 181, 206, 214, 240, 247, 267, 306, 322, 327, 365, 383, 419, 438, 470, 477, 510, 540, 558, 595, 618, 644, 651, 660, 690, 713, 744, 817, 824, 893, 911, 938, 957, 964, 983, 995, 1034, 1040, 1046, 1051, 1100, 1117, 1132, 1144, 1156, 1174, 1185, 1194, 1207, 1216, 1244, 1260, 1265, 1312, 1333, 1355, 1368, 1388, 1392, 1405, 1410, 1415, 1477, 1480, 1484, 1486, 1497, 1503, 1507, 1514, 1516, 1526, 1600, 1759, 3011, 3038, 3048, 3064, 3098, 3113, 3120, 3123, 3128, 3156, 3168, 3263, 3279, 3519, 3541
Zero-point energy: 7.384 eV
Entropy at 298.15 K (vibrations below 60 cm^-1 counted as 60): 598.4 J/(mol K)
Rotational constants (GHz): 0.607, 0.218, 0.195

CO[C@@]1(S(=O)(=O)c2ccco2)CCN[C@@](F)(Cl)[C@@H](SC)CC1, C13H19ClFNO4S2:

Frequencies (harmonic, cm-1): 24, 29, 46, 60, 67, 76, 115, 128, 129, 149, 162, 168, 190, 202, 212, 215, 228, 239, 241, 270, 301, 320, 329, 343, 350, 369, 395, 406, 440, 470, 482, 512, 540, 560, 585, 606, 608, 651, 677, 695, 702, 737, 770, 814, 838, 853, 864, 884, 898, 900, 933, 938, 941, 976, 980, 984, 1004, 1026, 1057, 1067, 1094, 1095, 1122, 1144, 1149, 1165, 1184, 1187, 1195, 1220, 1225, 1235, 1253, 1259, 1280, 1293, 1314, 1318, 1355, 1361, 1365, 1387, 1400, 1409, 1412, 1420, 1473, 1478, 1483, 1487, 1489, 1503, 1506, 1510, 1515, 1520, 1524, 1598, 3017, 3046, 3046, 3054, 3066, 3071, 3092, 3098, 3126, 3128, 3134, 3136, 3147, 3155, 3164, 3265, 3277, 3292, 3560
Zero-point energy: 8.775 eV
Entropy at 298.15 K (vibrations below 60 cm^-1 counted as 60): 654.8 J/(mol K)
Rotational constants (GHz): 0.438, 0.147, 0.135

CO[C@@]1(S(=O)(=O)c2nc(C(N)=O)no2)CCC[C@@H]2CC[C@@]21O, C12H17N3O6S:

Frequencies (harmonic, cm-1): 27, 32, 43, 82, 110, 113, 129, 142, 159, 172, 192, 219, 222, 239, 250, 256, 260, 282, 297, 312, 336, 359, 378, 397, 402, 424, 426, 473, 486, 503, 523, 531, 571, 582, 614, 650, 662, 677, 716, 726, 801, 805, 817, 845, 892, 920, 926, 930, 939, 977, 989, 1004, 1014, 1026, 1033, 1066, 1102, 1107, 1114, 1127, 1152, 1162, 1185, 1185, 1195, 1212, 1236, 1238, 1249, 1260, 1271, 1286, 1288, 1298, 1311, 1344, 1375, 1379, 1388, 1390, 1398, 1403, 1474, 1480, 1492, 1494, 1498, 1504, 1513, 1526, 1530, 1580, 1624, 1795, 3028, 3044, 3051, 3060, 3067, 3082, 3088, 3096, 3098, 3109, 3138, 3146, 3163, 3167, 3601, 3744, 3782
Zero-point energy: 8.343 eV
Entropy at 298.15 K (vibrations below 60 cm^-1 counted as 60): 609.8 J/(mol K)
Rotational constants (GHz): 0.489, 0.195, 0.181